## Bond strengths, computed (isolated molecules, 298.15 K, ±0.5 kcal/mol)

### CSCC=O

| bond | radicals formed | bond dissociation enthalpy (kcal/mol) |
| --- | --- | --- |
| C-H | [CH2]SCC=O + [H] (hydrogen atom) | 94.8 |
| C-H | CSC[C]=O + [H] (hydrogen atom) | 90.0 |
| C-H | CS[CH]C=O + [H] (hydrogen atom) | 83.0 |
| C-C | [CH2]SC + [CH]=O (formyl radical) | 76.2 |
| C-S | [CH3] (methyl radical) + O=CC[S] | 75.1 |
| C-S | C[S] + [CH2]C=O | 66.4 |

### Nc1cccc(NCC=O)c1

| bond | radicals formed | bond dissociation enthalpy (kcal/mol) |
| --- | --- | --- |
| C-H | Nc1[c]ccc(NCC=O)c1 + [H] (hydrogen atom) | 114.3 |
| C-H | Nc1cc[c]c(NCC=O)c1 + [H] (hydrogen atom) | 113.7 |
| C-H | Nc1[c]c(NCC=O)ccc1 + [H] (hydrogen atom) | 113.5 |
| C-H | Nc1c[c]cc(NCC=O)c1 + [H] (hydrogen atom) | 112.3 |
| C-N | [NH2] (amino radical) + O=CCNc1c[c]ccc1 | 104.0 |
| C-N | Nc1c[c]ccc1 + [NH]CC=O | 101.3 |
| C-H | Nc1cccc(NC[C]=O)c1 + [H] (hydrogen atom) | 91.2 |
| N-H | [NH]c1cccc(NCC=O)c1 + [H] (hydrogen atom) | 90.4 |
| N-H | Nc1cccc([N]CC=O)c1 + [H] (hydrogen atom) | 89.2 |
| C-C | [CH2]Nc1cccc(N)c1 + [CH]=O (formyl radical) | 75.1 |
| C-H | Nc1cccc(N[CH]C=O)c1 + [H] (hydrogen atom) | 73.7 |
| C-N | [NH]c1cccc(N)c1 + [CH2]C=O | 66.6 |

### CC(=O)Nc1ccc(Br)c(S)c1

| bond | radicals formed | bond dissociation enthalpy (kcal/mol) |
| --- | --- | --- |
| C-H | CC(=O)Nc1[c]cc(Br)c(S)c1 + [H] (hydrogen atom) | 113.7 |
| C-H | CC(=O)Nc1c[c]c(Br)c(S)c1 + [H] (hydrogen atom) | 113.6 |
| C-H | CC(=O)Nc1[c]c(S)c(Br)cc1 + [H] (hydrogen atom) | 112.6 |
| C-N | CC([NH])=O + Sc1c[c]ccc1Br | 110.3 |
| C-H | [CH2]C(=O)Nc1ccc(Br)c(S)c1 + [H] (hydrogen atom) | 97.9 |
| N-H | CC(=O)[N]c1ccc(Br)c(S)c1 + [H] (hydrogen atom) | 96.6 |
| C-S | CC(=O)Nc1c[c]c(Br)cc1 + [SH] (sulfanyl radical) | 89.1 |
| C-C | [CH3] (methyl radical) + O=[C]Nc1ccc(Br)c(S)c1 | 88.5 |
| C-N | C[C]=O (acetyl radical) + [NH]c1ccc(Br)c(S)c1 | 83.5 |
| C-Br | CC(=O)Nc1cc[c]c(S)c1 + [Br] (bromine atom) | 82.9 |
| S-H | CC(=O)Nc1ccc(Br)c([S])c1 + [H] (hydrogen atom) | 82.5 |

### CC(=O)NCNC(=O)OCC1CC1

| bond | radicals formed | bond dissociation enthalpy (kcal/mol) |
| --- | --- | --- |
| N-H | CC(=O)NC[N]C(=O)OCC1CC1 + [H] (hydrogen atom) | 111.3 |
| N-H | CC(=O)[N]CNC(=O)OCC1CC1 + [H] (hydrogen atom) | 109.9 |
| C-H | CC(=O)NCNC(=O)OCC1[CH]C1 + [H] (hydrogen atom) | 109.0 |
| C-H | CC(=O)NCNC(=O)OC[C]1CC1 + [H] (hydrogen atom) | 107.4 |
| C-N | CC(=O)NC[NH] + O=[C]OCC1CC1 | 103.9 |
| C-O | CC(=O)NCN[C]=O + [O]CC1CC1 | 100.2 |
| C-N | C[C]=O (acetyl radical) + [NH]CNC(=O)OCC1CC1 | 99.1 |
| C-C | [CH2]OC(=O)NCNC(C)=O + [CH]1CC1 | 99.0 |
| C-H | [CH2]C(=O)NCNC(=O)OCC1CC1 + [H] (hydrogen atom) | 98.3 |
| C-H | CC(=O)NCNC(=O)O[CH]C1CC1 + [H] (hydrogen atom) | 96.6 |
| C-N | [CH2]NC(C)=O + [NH]C(=O)OCC1CC1 | 94.2 |
| C-N | CC([NH])=O + [CH2]NC(=O)OCC1CC1 | 93.8 |
| C-H | CC(=O)N[CH]NC(=O)OCC1CC1 + [H] (hydrogen atom) | 93.6 |
| C-C | [CH3] (methyl radical) + O=[C]NCNC(=O)OCC1CC1 | 89.3 |
| C-O | CC(=O)NCNC([O])=O + [CH2]C1CC1 | 88.0 |

### C=C(C)C(CC(=O)O)OC(C)=O

| bond | radicals formed | bond dissociation enthalpy (kcal/mol) |
| --- | --- | --- |
| C-H | [CH]=C(C)C(CC(=O)O)OC(C)=O + [H] (hydrogen atom) | 112.4 |
| O-H | C=C(C)C(CC([O])=O)OC(C)=O + [H] (hydrogen atom) | 109.9 |
| C-O | C=C(C)C(C[C]=O)OC(C)=O + [OH] (hydroxyl radical) | 109.5 |
| C-C | C=[C]C(CC(=O)O)OC(C)=O + [CH3] (methyl radical) | 101.1 |
| C-O | C=C(C)C([O])CC(=O)O + C[C]=O (acetyl radical) | 100.5 |
| C-H | [CH2]C(=O)OC(CC(=O)O)C(=C)C + [H] (hydrogen atom) | 99.1 |
| C-C | C=[C]C + CC(=O)O[CH]CC(=O)O | 97.7 |
| C-H | C=C(C)C([CH]C(=O)O)OC(C)=O + [H] (hydrogen atom) | 96.2 |
| C-C | C=C(C)C(CC(=O)O)O[C]=O + [CH3] (methyl radical) | 94.0 |
| C-C | [CH2]C(OC(C)=O)C(=C)C + O=[C]O | 93.7 |
| C-H | [CH2]C(=C)C(CC(=O)O)OC(C)=O + [H] (hydrogen atom) | 90.0 |
| C-H | C=C(C)[C](CC(=O)O)OC(C)=O + [H] (hydrogen atom) | 87.6 |
| C-O | C=C(C)[CH]CC(=O)O + CC([O])=O | 76.1 |
| C-C | C=C(C)[CH]OC(C)=O + [CH2]C(=O)O | 71.7 |

### Fc1c[nH]c2cc(Br)ccc12

| bond | radicals formed | bond dissociation enthalpy (kcal/mol) |
| --- | --- | --- |
| C-F | [F] (fluorine atom) + Brc1ccc2[c]c[nH]c2c1 | 127.4 |
| C-H | Fc1[c][nH]c2cc(Br)ccc12 + [H] (hydrogen atom) | 121.2 |
| C-H | Fc1c[nH]c2[c]c(Br)ccc12 + [H] (hydrogen atom) | 115.0 |
| C-H | Fc1c[nH]c2cc(Br)[c]cc12 + [H] (hydrogen atom) | 114.6 |
| C-H | Fc1c[nH]c2cc(Br)c[c]c12 + [H] (hydrogen atom) | 114.2 |
| N-H | FC1=C[N]c2cc(Br)ccc21 + [H] (hydrogen atom) | 88.2 |
| C-Br | Fc1c[nH]c2c[c]ccc12 + [Br] (bromine atom) | 82.3 |